Bonds broken and formed (computed, gas phase, 298.15 K, bond dissociation enthalpies in kJ/mol, ±2 kJ/mol):

CC(C)COC(=O)C(N)C(F)(F)F + OO (hydrogen peroxide) -> CC(O)COC(=O)C(N)C(F)(F)F + CO (methanol); broken C-C in CC(C)COC(=O)C(N)C(F)(F)F 374.7, O-O in OO (hydrogen peroxide) 209.5; formed C-O in CC(O)COC(=O)C(N)C(F)(F)F 400.8, C-O in CO (methanol) 384.1; ΔH 584.2 - 784.9 = -200.7 kJ/mol

CC(C)COC(=O)C(N)S + O (water) -> CC(C)COO + NC(S)C=O; broken O-C in CC(C)COC(=O)C(N)S 423.9, O-H in O (water) 496.4; formed O-O in CC(C)COO 183.4, C-H in NC(S)C=O 378.3; ΔH 920.3 - 561.7 = 358.6 kJ/mol

CC(N)C(=O)OCBr + O (water) -> CC(N)O + O=COCBr; broken C-C in CC(N)C(=O)OCBr 367.5, O-H in O (water) 496.4; formed C-O in CC(N)O 394.1, C-H in O=COCBr 409.7; ΔH 863.9 - 803.8 = 60.1 kJ/mol

CC(N)C(=O)OCC1CC1 + C (methane) -> CC(=O)C(C)N + OCC1CC1 (hydroxymethylcyclopropane); broken C-O in CC(N)C(=O)OCC1CC1 415.3, C-H in C (methane) 438.0; formed C-C in CC(=O)C(C)N 349.2, O-H in OCC1CC1 (hydroxymethylcyclopropane) 439.3; ΔH 853.3 - 788.5 = 64.8 kJ/mol